Computed bond strengths (gas phase, 298.15 K, machine-learned potential, ±0.5 kcal/mol)

N#Cc1cncc(O)c1

| bond | radicals formed | bond dissociation enthalpy (kcal/mol) |
| --- | --- | --- |
| C-C | [C]#N + Oc1c[c]cnc1 | 132.2 |
| C-H | N#Cc1[c]c(O)cnc1 + [H] (hydrogen atom) | 114.9 |
| C-O | N#Cc1c[c]cnc1 + [OH] (hydroxyl radical) | 111.7 |
| C-H | N#Cc1[c]ncc(O)c1 + [H] (hydrogen atom) | 109.8 |
| C-H | N#Cc1cn[c]c(O)c1 + [H] (hydrogen atom) | 106.7 |
| O-H | N#Cc1cncc([O])c1 + [H] (hydrogen atom) | 90.7 |

NCc1cncc(N)c1

| bond | radicals formed | bond dissociation enthalpy (kcal/mol) |
| --- | --- | --- |
| C-H | NCc1[c]c(N)cnc1 + [H] (hydrogen atom) | 112.7 |
| C-H | NCc1[c]ncc(N)c1 + [H] (hydrogen atom) | 107.8 |
| C-H | NCc1cn[c]c(N)c1 + [H] (hydrogen atom) | 106.4 |
| C-N | NCc1c[c]cnc1 + [NH2] (amino radical) | 104.0 |
| N-H | [NH]Cc1cncc(N)c1 + [H] (hydrogen atom) | 100.0 |
| C-C | [CH2]N + Nc1c[c]cnc1 | 95.7 |
| N-H | [NH]c1cncc(CN)c1 + [H] (hydrogen atom) | 91.3 |
| C-H | N[CH]c1cncc(N)c1 + [H] (hydrogen atom) | 80.2 |
| C-N | [NH2] (amino radical) + [CH2]c1cncc(N)c1 | 73.6 |

NCc1cncc(O)c1

| bond | radicals formed | bond dissociation enthalpy (kcal/mol) |
| --- | --- | --- |
| C-H | NCc1[c]c(O)cnc1 + [H] (hydrogen atom) | 113.2 |
| C-O | NCc1c[c]cnc1 + [OH] (hydroxyl radical) | 110.9 |
| C-H | NCc1[c]ncc(O)c1 + [H] (hydrogen atom) | 107.9 |
| C-H | NCc1cn[c]c(O)c1 + [H] (hydrogen atom) | 106.1 |
| N-H | [NH]Cc1cncc(O)c1 + [H] (hydrogen atom) | 100.1 |
| C-C | [CH2]N + Oc1c[c]cnc1 | 95.7 |
| O-H | NCc1cncc([O])c1 + [H] (hydrogen atom) | 88.0 |
| C-H | N[CH]c1cncc(O)c1 + [H] (hydrogen atom) | 79.6 |
| C-N | [NH2] (amino radical) + [CH2]c1cncc(O)c1 | 73.5 |